Acidities, computed (gas phase, 298.15 K, ±0.5 kcal/mol)

FCOc1ncnc(NCC2Cc3ccnnc3C(Cl)C2)n1:

ion formed,atom,deprotonation enthalpy (kcal/mol)
FCOc1ncnc([N-]CC2Cc3ccnnc3C(Cl)C2)n1,N,338.7

CC(=O)OCNS(=O)(=O)CS:

ion formed,atom,deprotonation enthalpy (kcal/mol)
CC(=O)OCNS(=O)(=O)C[S-],S,330.5
CC(=O)OC[N-]S(=O)(=O)CS,N,333.5
CC(=O)OCNS(=O)(=O)[CH-]S,C,352.7
[CH2-]C(=O)OCNS(=O)(=O)CS,C,353.0

C=COC(C=CC1CCC1)NC(C)=O:

ion formed,atom,deprotonation enthalpy (kcal/mol)
C=COC(C=CC1CCC1)[N-]C(C)=O,N,349.4
C=COC(C=CC1CCC1)NC([CH2-])=O,C,366.6

CS(=O)(=O)c1ccnc(CN)c1:

ion formed,atom,deprotonation enthalpy (kcal/mol)
[CH2-]S(=O)(=O)c1ccnc(CN)c1,C,355.4
CS(=O)(=O)c1ccnc(C[NH-])c1,N,378.0

COC(CS(C)=O)=NCc1ccco1:

ion formed,atom,deprotonation enthalpy (kcal/mol)
COC([CH-]S(C)=O)=NCc1ccco1,C,350.2
[CH2-]S(=O)CC(=NCc1ccco1)OC,C,367.8

O=Cc1ccccc1O:

ion formed,atom,deprotonation enthalpy (kcal/mol)
O=Cc1ccccc1[O-],O,341.8

NN1CCC(C(=O)O)C1:

ion formed,atom,deprotonation enthalpy (kcal/mol)
NN1CCC(C(=O)[O-])C1,O,338.2
NN1CC[C-](C(=O)O)C1,C,364.8
[NH-]N1CCC(C(=O)O)C1,N,385.3

NC(=O)C(=Cc1cccnn1)C1CCCO1:

ion formed,atom,deprotonation enthalpy (kcal/mol)
[NH-]C(=O)C(=Cc1cccnn1)C1CCCO1,N,347.6

CC(C=O)C1CC1:

ion formed,atom,deprotonation enthalpy (kcal/mol)
C[C-](C=O)C1CC1,C,363.4